**Bond dissociation enthalpy by substituent, calculated (isolated molecules, 298.15 K, ±2 kJ/mol)**

substituent: molecule; product; bond dissociation enthalpy (kJ/mol)
vinyl: C=CCOC(=O)C(O)C(=O)O; C=C[CH]OC(=O)C(O)C(=O)O + [H]; 353.8
phenyl: O=C(O)C(O)C(=O)OCc1ccccc1; O=C(O)C(O)C(=O)O[CH]c1ccccc1 + [H]; 365.1
ethynyl: C#CCOC(=O)C(O)C(=O)O; C#C[CH]OC(=O)C(O)C(=O)O + [H]; 373.2
formyl: O=CCOC(=O)C(O)C(=O)O; O=C[CH]OC(=O)C(O)C(=O)O + [H]; 377.8
cyano: N#CCOC(=O)C(O)C(=O)O; N#C[CH]OC(=O)C(O)C(=O)O + [H]; 383.8
acetyl: CC(=O)COC(=O)C(O)C(=O)O; CC(=O)[CH]OC(=O)C(O)C(=O)O + [H]; 390.8
carboxy: O=C(O)COC(=O)C(O)C(=O)O; O=C(O)[CH]OC(=O)C(O)C(=O)O + [H]; 397.7
methylthio: CSCOC(=O)C(O)C(=O)O; CS[CH]OC(=O)C(O)C(=O)O + [H]; 399.4
methoxycarbonyl: COC(=O)COC(=O)C(O)C(=O)O; COC(=O)[CH]OC(=O)C(O)C(=O)O + [H]; 400.3
carbamoyl: NC(=O)COC(=O)C(O)C(=O)O; NC(=O)[CH]OC(=O)C(O)C(=O)O + [H]; 403.5
mercapto: O=C(O)C(O)C(=O)OCS; O=C(O)C(O)C(=O)O[CH]S + [H]; 410.4
cyclopropyl: O=C(O)C(O)C(=O)OCC1CC1; O=C(O)C(O)C(=O)O[CH]C1CC1 + [H]; 410.6
methyl: CCOC(=O)C(O)C(=O)O; C[CH]OC(=O)C(O)C(=O)O + [H]; 413.1
hydroxy: O=C(O)C(O)C(=O)OCO; O=C(O)C(O)C(=O)O[CH]O + [H]; 414.1
benzyl: O=C(O)C(O)C(=O)OCCc1ccccc1; O=C(O)C(O)C(=O)O[CH]Cc1ccccc1 + [H]; 414.7
ethyl: CCCOC(=O)C(O)C(=O)O; CC[CH]OC(=O)C(O)C(=O)O + [H]; 415.0
methoxy: COCOC(=O)C(O)C(=O)O; CO[CH]OC(=O)C(O)C(=O)O + [H]; 415.1
amino: NCOC(=O)C(O)C(=O)O; N[CH]OC(=O)C(O)C(=O)O + [H]; 415.7
dimethylamino: CN(C)COC(=O)C(O)C(=O)O; CN(C)[CH]OC(=O)C(O)C(=O)O + [H]; 415.8
chloro: O=C(O)C(O)C(=O)OCCl; O=C(O)C(O)C(=O)O[CH]Cl + [H]; 416.6
isopropyl: CC(C)COC(=O)C(O)C(=O)O; CC(C)[CH]OC(=O)C(O)C(=O)O + [H]; 416.7
tert-butyl: CC(C)(C)COC(=O)C(O)C(=O)O; CC(C)(C)[CH]OC(=O)C(O)C(=O)O + [H]; 417.8
aminomethyl: NCCOC(=O)C(O)C(=O)O; NC[CH]OC(=O)C(O)C(=O)O + [H]; 417.9
nitro: O=C(O)C(O)C(=O)OC[N+](=O)[O-]; O=C(O)C(O)C(=O)O[CH][N+](=O)[O-] + [H]; 418.9
acetamido: CC(=O)NCOC(=O)C(O)C(=O)O; CC(=O)N[CH]OC(=O)C(O)C(=O)O + [H]; 419.9
hydroxymethyl: O=C(O)C(O)C(=O)OCCO; O=C(O)C(O)C(=O)O[CH]CO + [H]; 420.4
bromo: O=C(O)C(O)C(=O)OCBr; O=C(O)C(O)C(=O)O[CH]Br + [H]; 420.5
H: COC(=O)C(O)C(=O)O; [CH2]OC(=O)C(O)C(=O)O + [H]; 421.2
trifluoromethyl: O=C(O)C(O)C(=O)OCC(F)(F)F; O=C(O)C(O)C(=O)O[CH]C(F)(F)F + [H]; 422.9
methylsulfonyl: CS(=O)(=O)COC(=O)C(O)C(=O)O; CS(=O)(=O)[CH]OC(=O)C(O)C(=O)O + [H]; 430.5
fluoro: O=C(O)C(O)C(=O)OCF; O=C(O)C(O)C(=O)O[CH]F + [H]; 430.8
acetoxy: CC(=O)OCOC(=O)C(O)C(=O)O; CC(=O)O[CH]OC(=O)C(O)C(=O)O + [H]; 432.3

trimethylsilyl: CN(C[Si](C)(C)C)C(=O)CCN; C[N]C[Si](C)(C)C + NCC[C]=O; 370.7
tert-butyl: CN(CC(C)(C)C)C(=O)CCN; C[N]CC(C)(C)C + NCC[C]=O; 378.4
aminomethyl: CN(CCN)C(=O)CCN; C[N]CCN + NCC[C]=O; 378.5
methyl: CCN(C)C(=O)CCN; CC[N]C + NCC[C]=O; 381.3
H: CN(C)C(=O)CCN; C[N]C + NCC[C]=O; 381.4
carbamoyl: CN(CC(N)=O)C(=O)CCN; C[N]CC(N)=O + NCC[C]=O; 381.7
amino: CN(CN)C(=O)CCN; C[N]CN + NCC[C]=O; 382.0
carboxy: CN(CC(=O)O)C(=O)CCN; C[N]CC(=O)O + NCC[C]=O; 382.3
ethyl: CCCN(C)C(=O)CCN; CCC[N]C + NCC[C]=O; 382.6
trifluoromethyl: CN(CC(F)(F)F)C(=O)CCN; C[N]CC(F)(F)F + NCC[C]=O; 382.8
allyl: C=CCCN(C)C(=O)CCN; C=CCC[N]C + NCC[C]=O; 383.0
isopropyl: CC(C)CN(C)C(=O)CCN; C[N]CC(C)C + NCC[C]=O; 383.1
cyclopropyl: CN(CC1CC1)C(=O)CCN; C[N]CC1CC1 + NCC[C]=O; 383.3
dimethylamino: CN(C)CN(C)C(=O)CCN; C[N]CN(C)C + NCC[C]=O; 384.7
cyano: CN(CC#N)C(=O)CCN; C[N]CC#N + NCC[C]=O; 385.2
ethynyl: C#CCN(C)C(=O)CCN; C#CC[N]C + NCC[C]=O; 385.8
acetoxy: CC(=O)OCN(C)C(=O)CCN; C[N]COC(C)=O + NCC[C]=O; 386.1
formyl: CN(CC=O)C(=O)CCN; C[N]CC=O + NCC[C]=O; 386.5
vinyl: C=CCN(C)C(=O)CCN; C=CC[N]C + NCC[C]=O; 386.9
fluoro: CN(CF)C(=O)CCN; C[N]CF + NCC[C]=O; 387.2
mercapto: CN(CS)C(=O)CCN; C[N]CS + NCC[C]=O; 387.2
phenyl: CN(Cc1ccccc1)C(=O)CCN; C[N]Cc1ccccc1 + NCC[C]=O; 387.5
methylthio: CSCN(C)C(=O)CCN; C[N]CSC + NCC[C]=O; 387.6
methoxy: COCN(C)C(=O)CCN; C[N]COC + NCC[C]=O; 387.7
acetyl: CC(=O)CN(C)C(=O)CCN; C[N]CC(C)=O + NCC[C]=O; 388.1
methylsulfonyl: CN(CS(C)(=O)=O)C(=O)CCN; C[N]CS(C)(=O)=O + NCC[C]=O; 388.9
hydroxymethyl: CN(CCO)C(=O)CCN; C[N]CCO + NCC[C]=O; 388.9
chloro: CN(CCl)C(=O)CCN; C[N]CCl + NCC[C]=O; 389.7
hydroxy: CN(CO)C(=O)CCN; C[N]CO + NCC[C]=O; 389.7
benzyl: CN(CCc1ccccc1)C(=O)CCN; C[N]CCc1ccccc1 + NCC[C]=O; 391.0
bromo: CN(CBr)C(=O)CCN; C[N]CBr + NCC[C]=O; 391.1
acetamido: CC(=O)NCN(C)C(=O)CCN; C[N]CNC(C)=O + NCC[C]=O; 393.9
methoxycarbonyl: COC(=O)CN(C)C(=O)CCN; C[N]CC(=O)OC + NCC[C]=O; 395.1
nitro: CN(C[N+](=O)[O-])C(=O)CCN; C[N]C[N+](=O)[O-] + NCC[C]=O; 399.7

H: N=CCc1ccccc1; [N]=CCc1ccccc1 + [H]; 376.6
allyl: C=CCC(=N)Cc1ccccc1; C=CCC(=[N])Cc1ccccc1 + [H]; 377.6
4-fluorophenyl: N=C(Cc1ccccc1)c1ccc(F)cc1; [N]=C(Cc1ccccc1)c1ccc(F)cc1 + [H]; 386.0
formyl: N=C(C=O)Cc1ccccc1; [N]=C(C=O)Cc1ccccc1 + [H]; 388.0
ethynyl: C#CC(=N)Cc1ccccc1; C#CC(=[N])Cc1ccccc1 + [H]; 389.8
bromo: N=C(Br)Cc1ccccc1; [N]=C(Br)Cc1ccccc1 + [H]; 392.2
amino: N=C(N)Cc1ccccc1; [N]=C(N)Cc1ccccc1 + [H]; 400.2
phenoxy: N=C(Cc1ccccc1)Oc1ccccc1; [N]=C(Cc1ccccc1)Oc1ccccc1 + [H]; 412.5
methoxy: COC(=N)Cc1ccccc1; COC(=[N])Cc1ccccc1 + [H]; 416.0